**Computed conformers (gas phase, atoms numbered as in the SMILES, hydrogens last, ±0.4 kJ/mol)**

**CO/C=C/C=C\C=C\Oc1ccccc1**

conformer,shape,energy above the lowest (kJ/mol)
1,C1-O2-C3-C4 0°; C3-C4-C5-C6 180°; C5-C6-C7-C8 -178°; C7-C8-O9-C10 0°; C8-O9-C10-C11 -85°,0.00
2,C1-O2-C3-C4 -178°; C3-C4-C5-C6 180°; C5-C6-C7-C8 179°; C7-C8-O9-C10 -153°; C8-O9-C10-C11 28°,6.44
3,C1-O2-C3-C4 -168°; C3-C4-C5-C6 -179°; C5-C6-C7-C8 178°; C7-C8-O9-C10 3°; C8-O9-C10-C11 81°,9.00
4,C1-O2-C3-C4 0°; C3-C4-C5-C6 -176°; C5-C6-C7-C8 42°; C7-C8-O9-C10 154°; C8-O9-C10-C11 -27°,9.43
5,C1-O2-C3-C4 1°; C3-C4-C5-C6 -175°; C5-C6-C7-C8 40°; C7-C8-O9-C10 -149°; C8-O9-C10-C11 27°,9.54

**Cc1ccc(CC(=O)C(=O)CCC(=O)O)cc1**

conformer,shape,energy above the lowest (kJ/mol)
1,C4-C5-C6-C7 94°; C5-C6-C7-O8 110°; C6-C7-C9-O10 -26°; C7-C9-C11-C12 -131°; C9-C11-C12-C13 58°,0.00
2,C4-C5-C6-C7 -75°; C5-C6-C7-O8 98°; C6-C7-C9-O10 -9°; C7-C9-C11-C12 173°; C9-C11-C12-C13 -68°,0.08
3,C4-C5-C6-C7 84°; C5-C6-C7-O8 102°; C6-C7-C9-O10 -37°; C7-C9-C11-C12 178°; C9-C11-C12-C13 67°,0.10
4,C4-C5-C6-C7 98°; C5-C6-C7-O8 96°; C6-C7-C9-O10 -10°; C7-C9-C11-C12 168°; C9-C11-C12-C13 -67°,0.18
5,C4-C5-C6-C7 -95°; C5-C6-C7-O8 -110°; C6-C7-C9-O10 26°; C7-C9-C11-C12 132°; C9-C11-C12-C13 -56°,0.41

**C=C[C@@H]([SiH3])N/C=C/C(F)(F)F**

conformer,shape,energy above the lowest (kJ/mol)
1,C1-C2-C3-Si4 -112°; C2-C3-N5-C6 73°; C3-N5-C6-C7 6°; C6-C7-C8-F9 4°,0.00
2,C1-C2-C3-Si4 100°; C2-C3-N5-C6 66°; C3-N5-C6-C7 9°; C6-C7-C8-F9 3°,3.20
3,C1-C2-C3-Si4 -116°; C2-C3-N5-C6 72°; C3-N5-C6-C7 -159°; C6-C7-C8-F9 -122°,4.51
4,C1-C2-C3-Si4 -122°; C2-C3-N5-C6 157°; C3-N5-C6-C7 -10°; C6-C7-C8-F9 -4°,5.48

**C=C[C@@H]([SiH3])N/C=C\C(F)(F)F**

conformer,shape,energy above the lowest (kJ/mol)
1,C1-C2-C3-Si4 -114°; C2-C3-N5-C6 74°; C3-N5-C6-C7 -161°; C6-C7-C8-F9 138°,0.00
2,C1-C2-C3-Si4 -122°; C2-C3-N5-C6 -76°; C3-N5-C6-C7 161°; C6-C7-C8-F9 -127°,5.41
3,C1-C2-C3-Si4 108°; C2-C3-N5-C6 67°; C3-N5-C6-C7 -160°; C6-C7-C8-F9 136°,5.58
4,C1-C2-C3-Si4 5°; C2-C3-N5-C6 -60°; C3-N5-C6-C7 -163°; C6-C7-C8-F9 130°,11.83

**CC(=O)[C@@H]1CN1C(N)=O**

conformer,shape,energy above the lowest (kJ/mol)
1,C1-C2-C4-C5 -166°; C5-N6-C7-N8 -85°; N6-C7-N8-H16 -167°,0.00
2,C1-C2-C4-C5 12°; C5-N6-C7-N8 -143°; N6-C7-N8-H16 -165°,1.42
3,C1-C2-C4-C5 -143°; C5-N6-C7-N8 165°; N6-C7-N8-H16 19°,1.98

**C[C@@H](O[C@H]1CCC[C@@H]1NC(=O)C(F)(F)c1nnsn1)P(C)C**

conformer,shape,energy above the lowest (kJ/mol)
1,C1-C2-O3-C4 -126°; C2-O3-C4-C5 78°; C7-C8-N9-C10 174°; C8-N9-C10-O11 -5°; N9-C10-C12-F13 123°,0.00
2,C1-C2-O3-C4 -112°; C2-O3-C4-C5 173°; C7-C8-N9-C10 168°; C8-N9-C10-O11 -3°; N9-C10-C12-F13 117°,1.46
3,C1-C2-O3-C4 -106°; C2-O3-C4-C5 76°; C7-C8-N9-C10 -57°; C8-N9-C10-O11 1°; N9-C10-C12-F13 -4°,4.74
4,C1-C2-O3-C4 -85°; C2-O3-C4-C5 163°; C7-C8-N9-C10 76°; C8-N9-C10-O11 2°; N9-C10-C12-F13 1°,8.04
5,C1-C2-O3-C4 -86°; C2-O3-C4-C5 163°; C7-C8-N9-C10 79°; C8-N9-C10-O11 4°; N9-C10-C12-F13 1°,8.13